**Conformers, calculated (isolated molecules, atoms numbered as in the SMILES, hydrogens last, ±0.4 kJ/mol)**

C=C[C@H]1CCC(=O)[C@H](S)C1

conformer	shape	energy above the lowest (kJ/mol)
1	C1-C2-C3-C4 119°; C6-C8-S9-H20 61°	0.0
2	C1-C2-C3-C4 -3°; C6-C8-S9-H20 61°	1.5
3	C1-C2-C3-C4 120°; C6-C8-S9-H20 -73°	5.1
4	C1-C2-C3-C4 -122°; C6-C8-S9-H20 -72°	7.0
5	C1-C2-C3-C4 119°; C6-C8-S9-H20 173°	8.0

C=C[C@H]1CCC(=O)[C@@H](S)C1

conformer	shape	energy above the lowest (kJ/mol)
1	C1-C2-C3-C4 119°; C6-C8-S9-H20 1°	0.0
2	C1-C2-C3-C4 -123°; C6-C8-S9-H20 1°	1.7
3	C1-C2-C3-C4 0°; C6-C8-S9-H20 -1°	1.7
4	C1-C2-C3-C4 -120°; C6-C8-S9-H20 -180°	5.9
5	C1-C2-C3-C4 -4°; C6-C8-S9-H20 179°	6.0

CC(=O)C[C@H]1C(=O)NC(=O)[C@H]1OC(C)=O

conformer	shape	energy above the lowest (kJ/mol)
1	C1-C2-C4-C5 -169°; C2-C4-C5-C6 -59°; C9-C11-O12-C13 -158°; C11-O12-C13-C14 175°	0.0
2	C1-C2-C4-C5 168°; C2-C4-C5-C6 170°; C9-C11-O12-C13 47°; C11-O12-C13-C14 -173°	0.4
3	C1-C2-C4-C5 168°; C2-C4-C5-C6 171°; C9-C11-O12-C13 -121°; C11-O12-C13-C14 -176°	1.6
4	C1-C2-C4-C5 -54°; C2-C4-C5-C6 165°; C9-C11-O12-C13 -156°; C11-O12-C13-C14 179°	3.6
5	C1-C2-C4-C5 -141°; C2-C4-C5-C6 78°; C9-C11-O12-C13 51°; C11-O12-C13-C14 -176°	5.5

CC(=O)C[C@H]1C(=O)NC(=O)[C@@H]1OC(C)=O

conformer	shape	energy above the lowest (kJ/mol)
1	C1-C2-C4-C5 178°; C2-C4-C5-C6 -59°; C9-C11-O12-C13 164°; C11-O12-C13-C14 -177°	0.0
2	C1-C2-C4-C5 160°; C2-C4-C5-C6 157°; C9-C11-O12-C13 153°; C11-O12-C13-C14 175°	1.6
3	C1-C2-C4-C5 172°; C2-C4-C5-C6 -56°; C9-C11-O12-C13 -52°; C11-O12-C13-C14 176°	3.0

C[C@H](F)OC(F)(F)F

conformer	shape	energy above the lowest (kJ/mol)
1	C1-C2-O4-C5 -154°; C2-O4-C5-F6 -176°	0.0
2	C1-C2-O4-C5 44°; C2-O4-C5-F6 -76°	10.0
3	C1-C2-O4-C5 80°; C2-O4-C5-F6 -43°	15.6

C[Si](C)(C)C[C@H](F)c1ccc(C(F)(F)F)cc1

conformer	shape	energy above the lowest (kJ/mol)
1	C1-Si2-C5-C6 -75°; Si2-C5-C6-F7 -179°; C5-C6-C8-C9 -114°; C10-C11-C12-F13 -17°	0.0
2	C1-Si2-C5-C6 -159°; Si2-C5-C6-F7 -51°; C5-C6-C8-C9 94°; C10-C11-C12-F13 -43°	3.1